Reaction energies (calculated, gas phase, 298.15 K, ±3 kJ/mol)

reaction	type	reaction enthalpy (kJ/mol)	Gibbs energy of reaction (kJ/mol)	log10 K
Fc1cccc(C2CC2)c1Br + ClCl (chlorine) → Fc1cccc(C2CC2Cl)c1Br + Cl (hydrogen chloride)	chlorination of a saturated carbon	-118	-115	20.1
Fc1cccc(C2CC2)c1Br + Cl (hydrogen chloride) → Fc1cccc(C2CC2)c1Cl + Br (hydrogen bromide)	exchange of bromine for chlorine	6	6	-1.0
Fc1cccc(C2CC2)c1Br + ClCl (chlorine) → Fc1cccc(C2(Cl)CC2)c1Br + Cl (hydrogen chloride)	chlorination of a saturated carbon	-116	-113	19.7
Fc1cccc(C2CC2)c1Br + O[N+](=O)[O-] (nitric acid) → O=[N+]([O-])c1ccc(F)c(Br)c1C1CC1 + O (water)	nitration of the aromatic ring with nitric acid	-106	-99	17.3
Fc1cccc(C2CC2)c1Br + O[N+](=O)[O-] (nitric acid) → O=[N+]([O-])c1ccc(C2CC2)c(Br)c1F + O (water)	nitration of the aromatic ring with nitric acid	-95	-89	15.6
Fc1cccc(C2CC2)c1Br + [H][H] (hydrogen) → CC(C)c1cccc(F)c1Br	opening of the three-membered ring with hydrogen	-152	-119	20.8
Fc1cccc(C2CC2)c1Br + ClCl (chlorine) → Fc1ccc(Cl)c(C2CC2)c1Br + Cl (hydrogen chloride)	chlorination of the aromatic ring	-110	-106	18.7
Fc1cccc(C2CC2)c1Br + ClCl (chlorine) → Fc1c(Cl)ccc(C2CC2)c1Br + Cl (hydrogen chloride)	chlorination of the aromatic ring	-110	-108	18.9